**Computed isomers (isolated molecules, 298.15 K)**

C15H23N3O (±0.8 kcal/mol):

| isomer | enthalpy above the lowest of these (kcal/mol) |
| --- | --- |
| COc1cnc(NC[C@]23CCCC[C@H]2CCC3)nc1 | 0.0 |
| Cc1c(N/C=N/[C@H]2CCCO2)cncc1C(C)(C)C | 9.3 |
| CN(/C=C/[C@H]1CCc2ccncc2[C@@H]1CN)CCO | 18.0 |
| c1cc(CCC[C@H]2CCC[C@@H]3NCOC[C@H]23)cnn1 | 24.2 |

C13H16ClN (±0.7 kcal/mol):

| isomer | enthalpy above the lowest of these (kcal/mol) |
| --- | --- |
| CC(C)(C)[C@H](Cl)Cc1ccc(C#N)cc1 | 0.0 |
| CC(C)(C)C[C@H](Cl)c1ccc(C#N)cc1 | 2.1 |

C6H12N2O2S (±0.5 kcal/mol):

| isomer | enthalpy above the lowest of these (kcal/mol) |
| --- | --- |
| CN(C)[C@](O)(C#N)C[S@@](C)=O | 0.0 |
| CN(C)C[C@](O)(C#N)[S@@](C)=O | 4.7 |
| CN(C)/N=C/C=C/S(C)(=O)=O | 18.7 |

C8H16N2O2 (±0.2 kcal/mol):

| isomer | enthalpy above the lowest of these (kcal/mol) |
| --- | --- |
| CO/C(CN(C)C)=N/CC(C)=O | 0.0 |
| CO/C(CN(C)C)=N\CC(C)=O | 3.8 |

C6H7FO3 (±0.2 kcal/mol):

| isomer | enthalpy above the lowest of these (kcal/mol) |
| --- | --- |
| O=C(/C=C/F)OC[C@H]1CO1 | 0.0 |
| O=C(/C=C\F)OC[C@H]1CO1 | 2.9 |

C5H11N3O3 (±0.5 kcal/mol):

| isomer | enthalpy above the lowest of these (kcal/mol) |
| --- | --- |
| NC[C@H](N)C(=O)NCC(=O)O | 0.0 |
| COC(=O)CNC(=O)NCN | 5.4 |
| COCNC(=O)NCC(N)=O | 5.7 |
| CN(C[N+](=O)[O-])C(=O)CCN | 80.8 |
| CN(C1CC1)[C@H](NO)[N+](=O)[O-] | 148.1 |

C10H9NO3 (±0.6 kcal/mol):

| isomer | enthalpy above the lowest of these (kcal/mol) |
| --- | --- |
| CC(=O)Oc1cc2ccc(N)cc2o1 | 0.0 |
| COc1ccc2cc(C(N)=O)oc2c1 | 1.2 |
| CCc1cc2ccc([N+](=O)[O-])cc2o1 | 61.3 |
| CCc1ccc2cc([N+](=O)[O-])oc2c1 | 70.8 |

C7H12FNO2 (±0.2 kcal/mol):

| isomer | enthalpy above the lowest of these (kcal/mol) |
| --- | --- |
| COC(=O)[C@H]1CCC[C@H](F)N1 | 0.0 |
| COC(=O)[C@H]1CCC[C@@H](F)N1 | 4.2 |